Calculated positions (Å) and forces (kcal/mol/Å, ±0.2), one bond to hydrogen stretched or pressed. Atoms in the order of the SMILES, hydrogens last

molecule,bond,relaxed length (Å),length (Å),"force on H, away from its neighbour (kcal/mol/Å)",energy above the relaxed shape (kcal/mol)
C=C[C@@H](Cl)O/C=C\c1ccc([N+](=O)[O-])cc1,C1–H18,1.082,1.189,-64.1,3.8

# C=C[C@@H](Cl)O/C=C\c1ccc([N+](=O)[O-])cc1

atom,x (Å),y (Å),z (Å),Fx (kcal/mol/Å),Fy (kcal/mol/Å),Fz (kcal/mol/Å)
C1,-4.834,0.637,0.240,-18.6,-25.4,49.5
C2,-3.796,0.129,-0.418,-1.3,-1.5,3.7
C3,-3.070,-1.075,0.059,-0.2,-0.6,0.5
Cl4,-3.320,-2.433,-1.108,-0.1,-0.1,-0.2
O5,-1.711,-0.773,0.150,-0.1,0.7,-0.4
C6,-0.949,-1.714,0.776,0.2,-0.8,0.6
C7,0.380,-1.625,0.895,-0.2,-0.6,0.3
C8,1.288,-0.595,0.399,0.7,0.1,-0.2
C9,0.865,0.580,-0.240,0.0,0.3,0.0
C10,1.787,1.512,-0.691,1.1,-0.5,0.1
C11,3.139,1.266,-0.505,-1.1,0.2,0.1
N12,4.113,2.248,-0.988,-0.1,-0.5,0.3
O13,5.299,1.996,-0.827,0.3,0.1,0.0
O14,3.683,3.260,-1.522,-0.1,0.5,-0.3
C15,3.596,0.120,0.127,0.7,0.3,-0.2
C16,2.664,-0.799,0.576,-0.3,-0.4,0.3
H17,-5.354,1.510,-0.123,-1.1,-0.4,1.8
H18,-5.228,0.142,1.247,21.3,26.7,-54.3
H19,-3.429,0.564,-1.338,-0.5,0.5,-0.3
H20,-3.456,-1.441,1.010,0.0,0.6,-0.6
H21,-1.492,-2.559,1.180,0.2,0.2,-0.1
H22,0.839,-2.449,1.425,-0.1,0.4,-0.3
H23,-0.186,0.765,-0.382,-0.2,0.0,-0.1
H24,1.475,2.420,-1.182,-0.1,0.1,-0.1
H25,4.656,-0.033,0.257,-0.6,0.0,0.0
H26,3.004,-1.697,1.074,0.0,0.0,-0.2